Calculated electron affinities of radicals (isolated molecules, 298.15 K, ±0.5 kcal/mol)

radical: anion | electron affinity (kcal/mol)
- CC(=O)OC1C[C](Br)C(=O)O1: CC(=O)OC1C[C-](Br)C(=O)O1 | 54.0
- [CH2]C(=O)OC1CC(Br)C(=O)O1: [CH2-]C(=O)OC1CC(Br)C(=O)O1 | 58.8